**Reaction energies (computed, gas phase, 298.15 K, ±3 kJ/mol)**

{"reaction": "C=CC(C)C[N+](=O)[O-] + C (methane) = C=CC (propene) + CCC[N+](=O)[O-]", "reaction_enthalpy_kj_per_mol": 14.3, "delta_g_kj_per_mol": 5.8}
{"reaction": "C=CC(C)C[N+](=O)[O-] + ClCl (chlorine) = C=CC(C)C(Cl)[N+](=O)[O-] + Cl (hydrogen chloride)", "reaction_enthalpy_kj_per_mol": -105.6, "delta_g_kj_per_mol": -102.1}
{"reaction": "C=CC(C)C[N+](=O)[O-] + O (water) = CC(CCO)C[N+](=O)[O-]", "reaction_enthalpy_kj_per_mol": -37.2, "delta_g_kj_per_mol": 12.0}
{"reaction": "C=CC(C)C[N+](=O)[O-] + [H][H] (hydrogen) = CCC(C)C[N+](=O)[O-]", "reaction_enthalpy_kj_per_mol": -126.6, "delta_g_kj_per_mol": -90.2}
{"reaction": "C=CC(C)C[N+](=O)[O-] + 3 [H][H] (hydrogen) = C=CC(C)CN + 2 O (water)", "reaction_enthalpy_kj_per_mol": -430.9, "delta_g_kj_per_mol": -416.3}
{"reaction": "C=CC(C)C[N+](=O)[O-] + C (methane) = C=CC(C)C + C[N+](=O)[O-] (nitromethane)", "reaction_enthalpy_kj_per_mol": 20.1, "delta_g_kj_per_mol": 9.4}
{"reaction": "C=CC(C)C[N+](=O)[O-] + Cl (hydrogen chloride) = CC(CCCl)C[N+](=O)[O-]", "reaction_enthalpy_kj_per_mol": -63.8, "delta_g_kj_per_mol": -15.9}
{"reaction": "C=CC(C)C[N+](=O)[O-] + Cl (hydrogen chloride) = CC(Cl)C(C)C[N+](=O)[O-]", "reaction_enthalpy_kj_per_mol": -71.5, "delta_g_kj_per_mol": -24.4}
{"reaction": "CNc1nscc1Cl + O[N+](=O)[O-] (nitric acid) = CNc1nsc([N+](=O)[O-])c1Cl + O (water)", "reaction_enthalpy_kj_per_mol": -87.3, "delta_g_kj_per_mol": -82.4}
{"reaction": "CNc1nscc1Cl + ClCl (chlorine) = ClCNc1nscc1Cl + Cl (hydrogen chloride)", "reaction_enthalpy_kj_per_mol": -128.9, "delta_g_kj_per_mol": -125.9}
{"reaction": "CNc1nscc1Cl + ClCl (chlorine) = CNc1nsc(Cl)c1Cl + Cl (hydrogen chloride)", "reaction_enthalpy_kj_per_mol": -105.4, "delta_g_kj_per_mol": -103.8}
{"reaction": "N#Cc1ccc(O)nn1 + ClCl (chlorine) = N#Cc1cc(Cl)c(O)nn1 + Cl (hydrogen chloride)", "reaction_enthalpy_kj_per_mol": -107.4, "delta_g_kj_per_mol": -105.4}
{"reaction": "N#Cc1ccc(O)nn1 + O[N+](=O)[O-] (nitric acid) = N#Cc1cc([N+](=O)[O-])c(O)nn1 + O (water)", "reaction_enthalpy_kj_per_mol": -86.8, "delta_g_kj_per_mol": -80.1}
{"reaction": "N#Cc1ccc(O)nn1 + O[N+](=O)[O-] (nitric acid) = N#Cc1nnc(O)cc1[N+](=O)[O-] + O (water)", "reaction_enthalpy_kj_per_mol": -78.9, "delta_g_kj_per_mol": -73.4}
{"reaction": "N#Cc1ccc(O)nn1 + O (water) = NC(=O)c1ccc(O)nn1", "reaction_enthalpy_kj_per_mol": -109.2, "delta_g_kj_per_mol": -61.6}
{"reaction": "N#Cc1ccc(O)nn1 + ClCl (chlorine) = N#Cc1nnc(O)cc1Cl + Cl (hydrogen chloride)", "reaction_enthalpy_kj_per_mol": -109.9, "delta_g_kj_per_mol": -107.9}
{"reaction": "N#Cc1ccc(O)nn1 + C (methane) = C#N (hydrogen cyanide) + Cc1ccc(O)nn1", "reaction_enthalpy_kj_per_mol": 12.8, "delta_g_kj_per_mol": 8.8}
{"reaction": "COCC=NCC(N)=O + ClCl (chlorine) = NC(=O)CN=CCOCCl + Cl (hydrogen chloride)", "reaction_enthalpy_kj_per_mol": -133.5, "delta_g_kj_per_mol": -128.9}
{"reaction": "COCC=NCC(N)=O + C (methane) = CC(N)=O (acetamide) + CN=CCOC", "reaction_enthalpy_kj_per_mol": 21.3, "delta_g_kj_per_mol": 6.2}
{"reaction": "COCC=NCC(N)=O + O (water) = COCC=NCC(=O)O + N (ammonia)", "reaction_enthalpy_kj_per_mol": 15.3, "delta_g_kj_per_mol": 15.5}
{"reaction": "COCC=NCC(N)=O + ClCl (chlorine) = COC(Cl)C=NCC(N)=O + Cl (hydrogen chloride)", "reaction_enthalpy_kj_per_mol": -139.2, "delta_g_kj_per_mol": -136.4}
{"reaction": "COCC=NCC(N)=O + C (methane) = CC=NCC(N)=O + COC (dimethyl ether)", "reaction_enthalpy_kj_per_mol": 11.1, "delta_g_kj_per_mol": 3.5}
{"reaction": "COCC=NCC(N)=O + [H][H] (hydrogen) = COCCNCC(N)=O", "reaction_enthalpy_kj_per_mol": -95.9, "delta_g_kj_per_mol": -59.3}